## Conformers of C#Cc1nccc(CC(C)=O)n1, computed (isolated molecules, atoms numbered as in the SMILES, hydrogens last, from a machine-learned potential, ±0.4 kJ/mol)

{"conformer": "1", "shape": "C6-C7-C8-C9 84°; C7-C8-C9-C10 85°", "relative_energy_kj_per_mol": 0.0}
{"conformer": "2", "shape": "C6-C7-C8-C9 66°; C7-C8-C9-C10 159°", "relative_energy_kj_per_mol": 2.6}
{"conformer": "3", "shape": "C6-C7-C8-C9 -125°; C7-C8-C9-C10 37°", "relative_energy_kj_per_mol": 5.7}